**Calculated conformers of CSCS(=O)(=O)c1nn(C(F)F)c(C(F)F)c1N(O)C(F)(F)F (gas phase, atoms numbered as in the SMILES, hydrogens last, from a machine-learned potential, ±0.1 kcal/mol)**

{"conformer": "1", "shape": "C1-S2-C3-S4 64°; S2-C3-S4-O5 159°; C3-S4-C7-N8 -92°; N8-N9-C10-F11 60°; N9-C13-C14-F15 53°; hydrogen bond O19-H···O5 1.83 Å", "energy_above_the_lowest_kcal_per_mol": 0.00}
{"conformer": "2", "shape": "C1-S2-C3-S4 79°; S2-C3-S4-O5 173°; C3-S4-C7-N8 48°; N8-N9-C10-F11 103°; N9-C13-C14-F15 -75°", "energy_above_the_lowest_kcal_per_mol": 1.84}
{"conformer": "3", "shape": "C1-S2-C3-S4 84°; S2-C3-S4-O5 69°; C3-S4-C7-N8 6°; N8-N9-C10-F11 -59°; N9-C13-C14-F15 56°", "energy_above_the_lowest_kcal_per_mol": 2.66}
{"conformer": "4", "shape": "C1-S2-C3-S4 -78°; S2-C3-S4-O5 58°; C3-S4-C7-N8 -52°; N8-N9-C10-F11 -125°; N9-C13-C14-F15 -96°", "energy_above_the_lowest_kcal_per_mol": 4.06}
{"conformer": "5", "shape": "C1-S2-C3-S4 -75°; S2-C3-S4-O5 -167°; C3-S4-C7-N8 122°; N8-N9-C10-F11 141°; N9-C13-C14-F15 -52°", "energy_above_the_lowest_kcal_per_mol": 4.73}